Dissociation curves, computed (gas phase, molecules kept rigid in the shapes that they have in contact, zero with the same shapes far apart, ±0.4 kJ/mol):

CC[C@@H]([SiH3])C#N and fluorobenzene, Fc1ccccc1, Si···C:

distance (Å): energy (kJ/mol)
3.58: -10.6
3.78: -19.8
3.98: -21.9
4.18: -20.7
4.38: -18.2
4.68: -14.1
4.98: -10.7
5.48: -6.6
5.98: -4.3
6.98: -2.0
7.98: -1.0
9.98: -0.4

CC(=O)C1=CC1 and ethane, CC, C···C:

3.07: -4.7
3.27: -9.9
3.47: -11.1
3.67: -10.4
3.87: -9.1
4.17: -6.8
4.47: -5.0
4.97: -2.9
5.47: -1.6
6.47: -0.6
7.47: -0.3
9.47: -0.1

CC(=O)[S@@](C)=O and acetone, CC(C)=O, O···C:

2.54: -24.5
2.74: -34.9
2.94: -37.5
3.14: -36.0
3.34: -32.5
3.64: -26.4
3.94: -20.7
4.44: -13.5
4.94: -8.8
5.94: -4.1
6.94: -2.2
8.94: -0.8

OC[C@@H]1C=CC1 and methane, C, C···C:

3.39: -3.2
3.59: -5.6
3.79: -6.2
3.99: -5.8
4.19: -5.1
4.49: -3.9
4.79: -2.9
5.29: -1.6
5.79: -0.9
6.79: -0.3
7.79: -0.1
9.79: 0.0

OCCCl and fluoroform, FC(F)F, O···C:

2.66: -4.4
2.86: -13.7
3.06: -15.6
3.26: -14.6
3.46: -12.7
3.76: -9.6
4.06: -7.2
4.56: -4.5
5.06: -2.9
6.06: -1.4
7.06: -0.8
9.06: -0.3

fluorobenzene, Fc1ccccc1 and 2-hydroxypyridine, Oc1ccccn1, C···C:

2.88: -5.9
3.08: -14.5
3.28: -16.5
3.48: -15.5
3.68: -13.5
3.98: -10.1
4.28: -7.3
4.78: -4.1
5.28: -2.3
6.28: -0.9
7.28: -0.4
9.28: -0.1